**Calculated isomers (isolated molecules, 298.15 K, ±0.9 kJ/mol)**

C7H6F3NO2

isomer	enthalpy above the lowest of these (kJ/mol)
N#CCCC(=O)/C=C(\O)C(F)(F)F	0.0
N#CCCC(=O)/C=C(/O)C(F)(F)F	51.2

C10H18O2

isomer	enthalpy above the lowest of these (kJ/mol)
OCC[C@H]1CCC=C[C@@H]1CCO	0.0
OCC[C@H]1CCC=C[C@H]1CCO	4.8